# Electron affinities of radicals (computed, gas phase, 298.15 K, machine-learned potential, ±0.4 kcal/mol)

| radical | anion | electron affinity (kcal/mol) |
| --- | --- | --- |
| [NH]c1ccon1 | [NH-]c1ccon1 | 44.8 |
| [NH]c1cc(O)on1 | [NH-]c1cc(O)on1 | 47.5 |
| [NH]c1ccno1 | [NH-]c1ccno1 | 47.6 |
| [NH]c1cc(F)on1 | [NH-]c1cc(F)on1 | 52.1 |
| [NH]c1cc(Cl)no1 | [NH-]c1cc(Cl)no1 | 57.2 |
| Nc1cc([O])on1 | Nc1cc([O-])on1 | 59.3 |
| Nc1cc([S])on1 | Nc1cc([S-])on1 | 63.7 |